## Calculated enthalpies of isomers (gas phase, 298.15 K)

### C7H15N7O (±0.7 kcal/mol)

isomer,relative enthalpy (kcal/mol)
CC(=O)NCC(C)(C)n1nnc(NN)n1,0.0
CN(c1nnon1)[C@H]1CNC[C@H](NN)C1,63.4

### C4H3ClN2O2S (±0.5 kcal/mol)

isomer,relative enthalpy (kcal/mol)
COC(=O)c1nsc(Cl)n1,0.0
COC(=O)c1nsnc1Cl,1.2

### C7H15NO3S (±0.2 kcal/mol)

isomer,relative enthalpy (kcal/mol)
CN(/C=C/S(C)(=O)=O)CCCO,0.0
CN(/C=C\S(C)(=O)=O)CCCO,5.0

### C5H5N3O3S (±0.5 kcal/mol)

isomer,relative enthalpy (kcal/mol)
CS(=O)(=O)C(=O)c1cncnn1,0.0
C#COC[C@](O)(S)c1nnno1,61.5

### C6H10N2O (±0.19 kcal/mol)

isomer,relative enthalpy (kcal/mol)
CO[C@H]1CCN[C@@H]1C#N,0.0
CO[C@H]1CCN[C@H]1C#N,0.4

### C8H10N4 (±0.5 kcal/mol)

isomer,relative enthalpy (kcal/mol)
NCc1ccc2nc(N)[nH]c2c1,0.0
N#CC(N)(N)Cc1ccncc1,21.3
Nc1ccc([C@H]2CN=NN2)cc1,44.0
Nc1ccc(N2CCN=N2)cc1,47.9

### C7H14FNO2Si (±0.2 kcal/mol)

isomer,relative enthalpy (kcal/mol)
C[Si](C)(C)CC(=O)O/N=C\CF,0.0
C[Si](C)(C)CC(=O)O/N=C/CF,0.2

### C13H22Cl2N2 (±0.3 kcal/mol)

isomer,relative enthalpy (kcal/mol)
C=C[C@]1(Cl)C[C@H]2[C@H](Cl)CCN[C@H]2C[C@@]1(C)NC,0.0
C=C[C@]1(Cl)C[C@H]2[C@@H](C[C@]1(C)NC)NCC[C@H]2Cl,0.0
C=C[C@]1(Cl)C[C@H]2[C@@H](C[C@@]1(C)NC)NCC[C@H]2Cl,4.6
C=C[C@]1(Cl)C[C@H]2[C@H](Cl)CCN[C@H]2C[C@]1(C)NC,4.8